Calculated positions (Å) and forces (eV/Å, ±0.009), one bond to hydrogen stretched or pressed. Atoms in the order of the SMILES, hydrogens last

molecule	bond	relaxed length (Å)	length (Å)	force on H, away from its neighbour (eV/Å)	energy above the relaxed shape (eV)
C=CC[C@@H](C)OC(=O)CCCl	C9–H22	1.094	1.422	-4.381	0.974
C(=C(\c1ccncc1)C1CC1)/[C@@H]1CO1	C10–H21	1.081	1.189	-2.787	0.168
CC#CC[C@@H](N)Br	N6–H15	1.009	0.888	8.055	0.425
C/C=C/C=C/C=C\OC(C)=O	C10–H23	1.084	1.301	-4.153	0.551
C=C[C@@H](O/C=C/CN)c1ccc(Cl)cc1	C1–H17	1.081	1.299	-4.211	0.559
C=CCC(=O)/N=C\Br	C7–H14	1.081	1.189	-2.766	0.166

C=CC[C@@H](C)OC(=O)CCCl:

{"atoms": ["C", "C", "C", "C", "C", "O", "C", "O", "C", "C", "Cl", "H", "H", "H", "H", "H", "H", "H", "H", "H", "H", "H", "H", "H"],
 "positions": [[0.606, 2.334, 1.628], [1.031, 2.001, 0.41], [1.972, 0.87, 0.139], [1.352, -0.23, -0.713], [2.292, -1.39, -0.94], [0.206, -0.756, -0.006], [-0.999, -0.298, -0.371], [-1.206, 0.446, -1.295], [-2.073, -0.811, 0.556], [-3.391, -0.991, -0.158], [-3.312, -2.381, -1.278], [-0.079, 3.155, 1.782], [0.943, 1.794, 2.502], [0.667, 2.55, -0.452], [2.311, 0.434, 1.081], [2.854, 1.235, -0.394], [0.999, 0.18, -1.658], [1.811, -2.162, -1.537], [3.183, -1.048, -1.465], [2.595, -1.824, 0.012], [-1.747, -1.732, 1.032], [-2.225, 0.173, 1.571], [-4.194, -1.2, 0.542], [-3.631, -0.119, -0.756]],
 "forces": [[-0.025, 0.033, -0.012], [0.009, -0.019, -0.005], [-0.008, 0.006, 0.0], [-0.007, 0.006, -0.017], [0.019, 0.009, 0.0], [-0.019, -0.037, 0.025], [-0.053, 0.242, 0.307], [-0.025, -0.009, -0.069], [-0.391, 2.4, 2.415], [-0.097, 0.274, 0.266], [0.08, -0.012, 0.015], [0.011, -0.014, -0.006], [0.004, -0.012, 0.019], [0.002, 0.004, 0.002], [0.001, 0.004, -0.004], [-0.002, -0.003, 0.004], [0.004, -0.004, -0.003], [-0.006, -0.01, -0.007], [-0.003, -0.002, 0.003], [0.0, -0.003, 0.001], [-0.029, 0.174, 0.237], [0.507, -3.016, -3.137], [0.024, -0.005, -0.032], [0.004, -0.006, -0.002]]}

C(=C(\c1ccncc1)C1CC1)/[C@@H]1CO1:

{"atoms": ["C", "C", "C", "C", "C", "N", "C", "C", "C", "C", "C", "C", "C", "O", "H", "H", "H", "H", "H", "H", "H", "H", "H", "H", "H", "H", "H"],
 "positions": [[-1.246, 0.235, 0.722], [-0.031, 0.124, 0.16], [0.475, -1.203, -0.253], [-0.37, -2.218, -0.708], [0.169, -3.447, -1.062], [1.471, -3.739, -1.0], [2.277, -2.763, -0.573], [1.838, -1.498, -0.204], [0.881, 1.295, -0.017], [0.447, 2.468, -0.857], [1.513, 1.539, -1.359], [-1.841, 1.483, 1.224], [-2.769, 1.448, 2.36], [-3.263, 1.601, 1.033], [-1.859, -0.648, 0.861], [-1.433, -2.049, -0.81], [-0.477, -4.236, -1.424], [3.332, -3.005, -0.526], [2.552, -0.757, 0.123], [1.497, 1.536, 0.841], [0.771, 3.556, -0.503], [-0.526, 2.408, -1.32], [1.244, 0.86, -2.155], [2.532, 1.894, -1.385], [-1.296, 2.4, 1.047], [-2.993, 0.495, 2.824], [-2.865, 2.321, 2.991]],
 "forces": [[-0.004, 0.026, 0.012], [-0.03, 0.009, 0.008], [0.02, -0.032, -0.02], [-0.004, 0.031, 0.012], [-0.022, -0.014, -0.014], [0.027, 0.011, 0.016], [-0.005, -0.011, -0.012], [-0.02, -0.018, 0.0], [0.01, 0.047, 0.042], [0.775, 2.362, 0.806], [0.051, 0.066, -0.011], [0.012, -0.02, -0.014], [-0.008, -0.008, -0.004], [-0.004, -0.003, -0.005], [0.001, -0.003, 0.002], [0.013, -0.003, 0.0], [0.012, 0.011, 0.008], [-0.011, 0.0, -0.003], [0.008, 0.013, 0.001], [-0.001, -0.008, -0.007], [-0.785, -2.54, -0.836], [-0.007, 0.083, 0.012], [-0.004, 0.009, -0.005], [-0.025, -0.022, 0.0], [0.002, 0.005, 0.002], [0.0, -0.004, 0.002], [0.001, 0.011, 0.008]]}

CC#CC[C@@H](N)Br:

{"atoms": ["C", "C", "C", "C", "C", "N", "Br", "H", "H", "H", "H", "H", "H", "H", "H"],
 "positions": [[2.185, 0.754, 1.84], [0.983, 0.183, 1.241], [0.001, -0.316, 0.749], [-1.181, -0.899, 0.118], [-1.287, -0.548, -1.357], [-1.236, 0.838, -1.572], [0.161, -1.573, -2.338], [3.01, 0.734, 1.132], [2.479, 0.183, 2.719], [2.019, 1.785, 2.145], [-1.172, -1.981, 0.231], [-2.081, -0.514, 0.603], [-2.182, -0.975, -1.795], [-0.404, 1.246, -1.167], [-1.29, 1.053, -2.432]],
 "forces": [[-0.001, -0.022, 0.032], [-0.022, -0.009, -0.016], [0.01, -0.001, -0.003], [0.006, -0.008, -0.003], [-0.005, -0.002, 0.16], [0.711, -1.968, 7.52], [-0.012, 0.022, -0.004], [0.018, 0.004, -0.015], [-0.002, 0.007, -0.008], [-0.008, 0.016, -0.001], [-0.001, -0.015, 0.006], [0.001, 0.002, -0.005], [-0.01, 0.001, -0.013], [-0.058, -0.035, 0.126], [-0.625, 2.008, -7.777]]}

C/C=C/C=C/C=C\OC(C)=O:

{"atoms": ["C", "C", "C", "C", "C", "C", "C", "O", "C", "C", "O", "H", "H", "H", "H", "H", "H", "H", "H", "H", "H", "H", "H"],
 "positions": [[0.972, -4.765, 0.98], [0.086, -3.589, 1.226], [0.249, -2.383, 0.662], [-0.622, -1.256, 0.918], [-0.465, -0.04, 0.358], [-1.35, 1.069, 0.631], [-1.241, 2.295, 0.109], [-0.213, 2.577, -0.768], [-0.156, 3.844, -1.267], [1.015, 3.981, -2.188], [-0.944, 4.704, -0.99], [0.409, -5.6, 0.563], [1.422, -5.117, 1.909], [1.774, -4.512, 0.288], [-0.745, -3.73, 1.911], [1.075, -2.224, -0.024], [-1.446, -1.416, 1.606], [0.355, 0.128, -0.329], [-2.174, 0.907, 1.314], [-1.906, 3.116, 0.318], [0.924, 3.268, -3.004], [1.932, 3.751, -1.649], [1.057, 5.195, -2.654]],
 "forces": [[0.02, 0.017, -0.007], [-0.01, 0.019, 0.001], [0.01, -0.028, 0.009], [0.004, 0.015, -0.001], [-0.02, 0.0, 0.014], [-0.009, -0.022, 0.007], [-0.029, -0.011, 0.028], [0.096, 0.012, -0.076], [-0.053, 0.221, -0.028], [0.147, 3.345, -1.294], [-0.044, -0.003, 0.032], [-0.006, -0.007, -0.001], [-0.003, -0.003, 0.004], [-0.004, -0.007, -0.001], [0.003, -0.003, -0.005], [-0.007, 0.005, 0.0], [-0.004, -0.006, -0.001], [0.014, 0.002, -0.01], [0.011, 0.013, -0.012], [-0.003, 0.014, -0.004], [-0.002, 0.134, -0.099], [0.024, 0.165, -0.048], [-0.137, -3.873, 1.492]]}

C=C[C@@H](O/C=C/CN)c1ccc(Cl)cc1:

{"atoms": ["C", "C", "C", "O", "C", "C", "C", "N", "C", "C", "C", "C", "Cl", "C", "C", "H", "H", "H", "H", "H", "H", "H", "H", "H", "H", "H", "H", "H", "H"],
 "positions": [[-2.578, 2.497, -0.49], [-2.292, 1.335, -1.072], [-1.204, 0.389, -0.643], [-0.497, 0.061, -1.838], [0.289, -1.047, -1.805], [0.542, -1.858, -0.776], [1.415, -3.059, -0.94], [0.653, -4.275, -0.644], [-0.295, 0.957, 0.417], [0.756, 1.8, 0.067], [1.568, 2.362, 1.043], [1.315, 2.078, 2.379], [2.324, 2.776, 3.601], [0.273, 1.242, 2.751], [-0.527, 0.682, 1.761], [-3.395, 3.106, -0.851], [-1.9, 2.939, 0.526], [-2.87, 0.99, -1.921], [-1.671, -0.526, -0.26], [0.728, -1.218, -2.779], [0.12, -1.692, 0.205], [2.239, -3.015, -0.225], [1.858, -3.049, -1.942], [1.25, -5.089, -0.697], [-0.077, -4.394, -1.333], [0.94, 2.011, -0.977], [2.388, 3.013, 0.778], [0.097, 1.029, 3.795], [-1.338, 0.023, 2.042]],
 "forces": [[1.944, 1.255, 2.917], [0.171, 0.079, 0.236], [0.022, -0.018, 0.001], [-0.01, 0.017, -0.001], [0.008, -0.013, -0.011], [-0.017, 0.01, -0.002], [0.015, -0.014, 0.008], [-0.016, 0.005, -0.007], [-0.012, -0.05, 0.009], [0.006, -0.001, -0.008], [0.018, 0.007, 0.006], [0.004, 0.0, -0.007], [0.002, 0.002, 0.006], [-0.004, -0.009, 0.04], [0.005, -0.002, -0.034], [0.069, 0.101, 0.141], [-2.2, -1.431, -3.293], [-0.023, 0.046, 0.013], [0.005, 0.004, 0.001], [0.002, 0.0, 0.006], [0.001, 0.003, -0.001], [0.006, 0.001, 0.004], [0.001, 0.005, -0.01], [0.002, -0.005, -0.002], [0.006, -0.001, 0.013], [0.003, 0.003, -0.007], [-0.013, -0.011, 0.002], [0.006, 0.009, -0.014], [0.001, 0.006, -0.004]]}

C=CCC(=O)/N=C\Br:

{"atoms": ["C", "C", "C", "C", "O", "N", "C", "Br", "H", "H", "H", "H", "H", "H"],
 "positions": [[-2.344, -1.0, -0.319], [-1.219, -0.712, -0.968], [-0.297, 0.39, -0.56], [1.127, -0.076, -0.383], [1.551, -1.16, -0.676], [1.995, 0.948, 0.084], [2.239, 1.119, 1.296], [1.494, 0.091, 2.73], [-2.99, -1.8, -0.648], [-2.646, -0.443, 0.558], [-0.926, -1.29, -1.835], [-0.625, 0.857, 0.371], [-0.269, 1.185, -1.311], [2.975, 1.964, 1.693]],
 "forces": [[0.021, 0.016, -0.004], [-0.01, -0.01, 0.007], [-0.018, 0.006, -0.006], [0.017, -0.038, -0.017], [-0.013, 0.018, 0.012], [0.062, 0.072, 0.118], [1.623, 1.86, 0.882], [0.029, 0.035, -0.035], [-0.005, -0.001, 0.001], [0.002, -0.011, -0.007], [-0.001, 0.0, 0.004], [-0.002, 0.004, 0.008], [0.002, 0.001, -0.002], [-1.706, -1.955, -0.958]]}